Computed bond strengths (gas phase, 298.15 K, some bonds left out, ±0.5 kcal/mol):

CN(C)C(=O)C=CCO:

bond	radicals formed	bond dissociation enthalpy (kcal/mol)
C-N	methyl radical, [CH3] + C[N]C(=O)C=CCO	88.9
C-N	C[N]C + O=[C]C=CCO	90.4
C-C	CN(C)[C]=O + [CH]=CCO	98.0
C-C	[CH]=CC(=O)N(C)C + [CH2]O	100.8
C-O	[CH2]C=CC(=O)N(C)C + hydroxyl radical, [OH]	78.7
C-H	[CH2]N(C)C(=O)C=CCO + hydrogen atom, [H]	92.2
C-H	CN(C)C(=O)[C]=CCO + hydrogen atom, [H]	105.4
C-H	CN(C)C(=O)C=[C]CO + hydrogen atom, [H]	106.8
C-H	CN(C)C(=O)C=C[CH]O + hydrogen atom, [H]	69.4
O-H	CN(C)C(=O)C=CC[O] + hydrogen atom, [H]	106.4

COCC(=O)C=CCO:

bond	radicals formed	bond dissociation enthalpy (kcal/mol)
C-O	methyl radical, [CH3] + [O]CC(=O)C=CCO	82.9
C-O	methoxy radical, C[O] + [CH2]C(=O)C=CCO	77.9
C-C	[CH2]OC + O=[C]C=CCO	78.4
C-C	COC[C]=O + [CH]=CCO	96.2
C-C	[CH]=CC(=O)COC + [CH2]O	98.3
C-O	[CH2]C=CC(=O)COC + hydroxyl radical, [OH]	75.5
C-H	[CH2]OCC(=O)C=CCO + hydrogen atom, [H]	97.1
C-H	CO[CH]C(=O)C=CCO + hydrogen atom, [H]	83.2
C-H	COCC(=O)[C]=CCO + hydrogen atom, [H]	109.6
C-H	COCC(=O)C=[C]CO + hydrogen atom, [H]	106.3
C-H	COCC(=O)C=C[CH]O + hydrogen atom, [H]	66.4
O-H	COCC(=O)C=CC[O] + hydrogen atom, [H]	105.7

CP(C)C(=O)C=CCO:

bond	radicals formed	bond dissociation enthalpy (kcal/mol)
C-P	methyl radical, [CH3] + C[P]C(=O)C=CCO	72.5
C-P	C[P]C + O=[C]C=CCO	63.8
C-C	CP(C)[C]=O + [CH]=CCO	89.6
C-C	[CH]=CC(=O)P(C)C + [CH2]O	97.5
C-O	[CH2]C=CC(=O)P(C)C + hydroxyl radical, [OH]	77.9
C-H	[CH2]P(C)C(=O)C=CCO + hydrogen atom, [H]	96.9
C-H	CP(C)C(=O)[C]=CCO + hydrogen atom, [H]	106.3
C-H	CP(C)C(=O)C=[C]CO + hydrogen atom, [H]	106.1
C-H	CP(C)C(=O)C=C[CH]O + hydrogen atom, [H]	75.9
O-H	CP(C)C(=O)C=CC[O] + hydrogen atom, [H]	105.6

CP(C)C(O)C=CC=O:

bond	radicals formed	bond dissociation enthalpy (kcal/mol)
C-P	methyl radical, [CH3] + C[P]C(O)C=CC=O	75.2
C-P	C[P]C + O=CC=C[CH]O	41.0
C-O	CP(C)[CH]C=CC=O + hydroxyl radical, [OH]	74.5
C-C	CP(C)[CH]O + [CH]=CC=O	95.6
C-C	[CH]=CC(O)P(C)C + formyl radical, [CH]=O	97.7
C-H	[CH2]P(C)C(O)C=CC=O + hydrogen atom, [H]	97.9
C-H	CP(C)[C](O)C=CC=O + hydrogen atom, [H]	67.3
O-H	CP(C)C([O])C=CC=O + hydrogen atom, [H]	95.5
C-H	CP(C)C(O)[C]=CC=O + hydrogen atom, [H]	106.8
C-H	CP(C)C(O)C=[C]C=O + hydrogen atom, [H]	109.4
C-H	CP(C)C(O)C=C[C]=O + hydrogen atom, [H]	90.4

CS(=O)C(=O)C=CCO:

bond	radicals formed	bond dissociation enthalpy (kcal/mol)
C-S	methyl radical, [CH3] + O=[S]C(=O)C=CCO	53.6
C-S	C[S]=O + O=[C]C=CCO	45.9
C-C	[CH]=CC(=O)S(C)=O + [CH2]O	99.5
C-O	[CH2]C=CC(=O)S(C)=O + hydroxyl radical, [OH]	76.4
C-H	[CH2]S(=O)C(=O)C=CCO + hydrogen atom, [H]	101.6
C-H	CS(=O)C(=O)[C]=CCO + hydrogen atom, [H]	103.9
C-H	CS(=O)C(=O)C=[C]CO + hydrogen atom, [H]	107.2
C-H	CS(=O)C(=O)C=C[CH]O + hydrogen atom, [H]	68.0
O-H	CS(=O)C(=O)C=CC[O] + hydrogen atom, [H]	107.5

CSC(=O)C=CCO:

bond	radicals formed	bond dissociation enthalpy (kcal/mol)
C-S	methyl radical, [CH3] + O=C([S])C=CCO	77.7
C-S	C[S] + O=[C]C=CCO	75.0
C-C	CS[C]=O + [CH]=CCO	95.7
C-C	[CH]=CC(=O)SC + [CH2]O	99.1
C-O	[CH2]C=CC(=O)SC + hydroxyl radical, [OH]	76.6
C-H	[CH2]SC(=O)C=CCO + hydrogen atom, [H]	95.0
C-H	CSC(=O)[C]=CCO + hydrogen atom, [H]	110.8
C-H	CSC(=O)C=[C]CO + hydrogen atom, [H]	107.0
C-H	CSC(=O)C=C[CH]O + hydrogen atom, [H]	68.9
O-H	CSC(=O)C=CC[O] + hydrogen atom, [H]	105.5

CSC(O)C=CC=O:

bond	radicals formed	bond dissociation enthalpy (kcal/mol)
C-S	methyl radical, [CH3] + O=CC=CC(O)[S]	75.9
C-S	C[S] + O=CC=C[CH]O	44.2
C-O	CS[CH]C=CC=O + hydroxyl radical, [OH]	75.6
C-C	CS[CH]O + [CH]=CC=O	96.9
C-C	[CH]=CC(O)SC + formyl radical, [CH]=O	98.3
C-H	[CH2]SC(O)C=CC=O + hydrogen atom, [H]	95.6
C-H	CS[C](O)C=CC=O + hydrogen atom, [H]	64.6
O-H	CSC([O])C=CC=O + hydrogen atom, [H]	103.8
C-H	CSC(O)[C]=CC=O + hydrogen atom, [H]	109.8
C-H	CSC(O)C=[C]C=O + hydrogen atom, [H]	110.2
C-H	CSC(O)C=C[C]=O + hydrogen atom, [H]	90.5

N#CC(=O)C=CCO:

bond	radicals formed	bond dissociation enthalpy (kcal/mol)
C-C	[C]#N + O=[C]C=CCO	107.2
C-C	N#C[C]=O + [CH]=CCO	102.2
C-C	[CH]=CC(=O)C#N + [CH2]O	100.4
C-O	[CH2]C=CC(=O)C#N + hydroxyl radical, [OH]	76.6
C-H	N#CC(=O)[C]=CCO + hydrogen atom, [H]	114.2
C-H	N#CC(=O)C=[C]CO + hydrogen atom, [H]	110.5
C-H	N#CC(=O)C=C[CH]O + hydrogen atom, [H]	68.2
O-H	N#CC(=O)C=CC[O] + hydrogen atom, [H]	106.3